# Conformers of CCOB(O)N1C[C@@H]([C@@H](C)[C@]2(C(F)F)CCCCN2)c2scnc21, calculated (isolated molecules, atoms numbered as in the SMILES, hydrogens last, ±0.4 kJ/mol)

conformer	shape	ΔE (kJ/mol)
1	C1-C2-O3-B4 -87°; C2-O3-B4-O5 -2°; O3-B4-O5-H30 179°; O3-B4-N6-C7 -5°; C7-C8-C9-C10 74°; C9 on C11 equatorial; C12 on C11 axial; hydrogen bond O5-H···N23 2.06 Å	0.00
2	C1-C2-O3-B4 155°; C2-O3-B4-O5 -1°; O3-B4-O5-H30 -178°; O3-B4-N6-C7 4°; C7-C8-C9-C10 84°; C9 on C11 equatorial; C12 on C11 axial; hydrogen bond O5-H···N23 2.05 Å	1.54
3	C1-C2-O3-B4 -170°; C2-O3-B4-O5 1°; O3-B4-O5-H30 179°; O3-B4-N6-C7 -3°; C7-C8-C9-C10 70°; hydrogen bond O5-H···N23 2.06 Å	2.59
4	C1-C2-O3-B4 129°; C2-O3-B4-O5 154°; O3-B4-O5-H30 -5°; O3-B4-N6-C7 170°; C7-C8-C9-C10 75°; C9 on C11 equatorial; C12 on C11 axial	18.08
5	C1-C2-O3-B4 -137°; C2-O3-B4-O5 154°; O3-B4-O5-H30 -5°; O3-B4-N6-C7 165°; C7-C8-C9-C10 75°; C9 on C11 equatorial; C12 on C11 axial	26.47